# Isomers of C13H14ClF (calculated, isolated molecules, 298.15 K, ±0.7 kcal/mol)

{"isomer": "Fc1ccc([C@@H]2C=CCC[C@H]2CCl)cc1", "enthalpy_above_the_lowest_of_these_kcal_per_mol": 0.0}
{"isomer": "Fc1ccc([C@@H]2CCC=C[C@H]2CCl)cc1", "enthalpy_above_the_lowest_of_these_kcal_per_mol": 0.6}
{"isomer": "FC[C@@H]1CCC=C[C@H]1c1ccc(Cl)cc1", "enthalpy_above_the_lowest_of_these_kcal_per_mol": 2.0}